**Enthalpies of isomers (calculated, isolated molecules, 298.15 K)**

C11H20O2 (±0.2 kcal/mol):

| isomer | enthalpy above the lowest of these (kcal/mol) |
| --- | --- |
| CC(C)(C)[C@H]1CC[C@H](CCO)C1=O | 0.0 |
| CC(C)(C)[C@H]1CC[C@@H](CCO)C1=O | 0.8 |

C16H23F4N3O (±1 kcal/mol):

| isomer | enthalpy above the lowest of these (kcal/mol) |
| --- | --- |
| CN(C)[C@]1(F)CCCCN[C@H]1NCc1cccc(OC(F)(F)F)c1 | 0.0 |
| C[C@H]1C[C@H](N)[C@H]2CN[C@@H]3N[C@@]32C[C@]1(F)C(=O)C1(C(F)(F)F)CCC1 | 22.3 |